A relaxed molecule: calculated positions (Å); atoms in the order of the SMILES, hydrogens last

21
C6H12FNO
C 1.536 -0.712 -1.914
C 0.054 -0.779 -1.587
C -0.278 -0.170 -0.254
N 0.615 0.333 0.486
C 0.192 0.896 1.758
C 1.422 1.434 2.448
F 1.062 1.984 3.672
O -1.578 -0.169 0.155
C -2.580 -0.731 -0.681
H 1.721 -1.164 -2.887
H 2.120 -1.237 -1.163
H 1.879 0.319 -1.932
H -0.286 -1.816 -1.591
H -0.526 -0.270 -2.359
H -0.534 1.699 1.615
H -0.285 0.141 2.386
H 1.892 2.214 1.852
H 2.142 0.638 2.633
H -3.513 -0.605 -0.143
H -2.645 -0.211 -1.635
H -2.408 -1.793 -0.854

Bonds of each atom but hydrogen, with their lengths:
C1: C2 1.519, H10 1.089, H11 1.087, H12 1.087
C2: C1 1.519, C3 1.503, H13 1.091, H14 1.092
C3: C2 1.503, N4 1.264, O8 1.363
N4: C3 1.264, C5 1.454
C5: N4 1.454, C6 1.509, H15 1.092, H16 1.092
C6: C5 1.509, F7 1.389, H17 1.088, H18 1.089
F7: C6 1.389
O8: C3 1.363, C9 1.421
C9: O8 1.421, H19 1.084, H20 1.088, H21 1.090

Double bond: C3=N4

SMILES: CC/C(=N/CCF)OC